Electron affinities of radicals, calculated (gas phase, 298.15 K, ±0.5 kcal/mol)

radical               anion                  electron affinity (kcal/mol)
CC#C[CH]C(=O)C(C)=O   CC#C[CH-]C(=O)C(C)=O   53.6
[CH2]C(=O)C(=O)CC#CC  [CH2-]C(=O)C(=O)CC#CC  56.4